Computed positions (Å), relaxed molecules. Atoms in no particular order

atom,x (Å),y (Å),z (Å)
H1,-0.151,0.668,-1.201
H2,2.502,-2.585,-0.493
C3,2.886,1.402,-0.802
C4,2.969,-1.625,-0.274
H5,4.029,-1.698,-0.521
O6,-2.868,1.354,2.745
H7,3.957,1.423,-1.012
H8,-3.631,1.874,4.532
H9,1.717,0.194,-3.641
C10,-1.976,0.711,0.663
C11,0.309,-0.221,-0.752
C12,-3.110,1.244,1.421
H13,2.746,1.619,0.258
H14,-2.156,0.571,-0.390
O15,0.301,-0.072,0.678
Si16,2.156,-0.256,-1.237
O17,-4.166,1.556,0.922
H18,-0.680,0.522,2.321
C19,-0.815,0.400,1.257
H20,-1.283,-3.324,-0.850
H21,-4.839,1.223,3.388
C22,-0.413,-1.445,-1.211
H23,-0.599,-1.489,-2.280
H24,1.852,-1.540,-3.337
H25,2.881,-1.443,0.797
C26,-0.786,-2.460,-0.434
H27,3.300,-0.540,-3.405
C28,-3.968,1.865,3.501
H29,-0.618,-2.441,0.634
H30,2.418,2.203,-1.376
C31,2.260,-0.564,-3.074
H32,-4.224,2.869,3.173

Bonds of each atom but hydrogen, with their lengths:
C3: H7 1.092, H13 1.091, Si16 1.863, H30 1.091
C4: H2 1.090, H5 1.091, Si16 1.861, H25 1.090
O6: C12 1.350, C28 1.429
C10: C12 1.464, H14 1.077, C19 1.341
C11: H1 1.097, O15 1.438, Si16 1.910, C22 1.493
C12: O6 1.350, C10 1.464, O17 1.209
O15: C11 1.438, C19 1.343
Si16: C3 1.863, C4 1.861, C11 1.910, C31 1.866
O17: C12 1.209
C19: C10 1.341, O15 1.343, H18 1.079
C22: C11 1.493, H23 1.086, C26 1.332
C26: H20 1.080, C22 1.332, H29 1.081
C28: O6 1.429, H8 1.085, H21 1.088, H32 1.087
C31: H9 1.091, Si16 1.866, H24 1.090, H27 1.092

Double bonds: C10=C19, C12=O17, C22=C26

SMILES: C=C[C@@H](O/C=C/C(=O)OC)[Si](C)(C)C

Atoms in the order of the SMILES: C26, C22, C11, O15, C19, C10, C12, O17, O6, C28, Si16, C31, C3, C4


atom,x (Å),y (Å),z (Å)
H1,1.643,1.790,-1.719
C2,-0.285,0.676,-3.388
C3,0.226,-2.054,2.059
H4,1.573,-2.028,0.375
H5,-0.849,1.467,0.885
C6,0.817,-1.497,0.936
C7,-1.108,-0.081,2.339
C8,0.446,-0.221,0.514
H9,0.523,-3.042,2.381
H10,-1.864,0.475,2.875
H11,0.559,1.111,-3.918
C12,0.821,1.537,-1.055
C13,-0.525,0.491,1.210
H14,-0.051,-0.338,-3.077
O15,1.113,0.240,-0.588
H16,0.784,2.258,-0.238
C17,-0.742,-1.347,2.771
H18,-1.203,-1.781,3.645
S19,-0.728,1.683,-1.961
H20,-1.150,0.658,-4.047

Bonds of each atom but hydrogen, with their lengths:
C2: H11 1.087, H14 1.086, S19 1.802, H20 1.088
C3: C6 1.386, H9 1.081, C17 1.394
C6: C3 1.386, H4 1.081, C8 1.394
C7: H10 1.081, C13 1.393, C17 1.387
C8: C6 1.394, C13 1.391, O15 1.368
C12: H1 1.087, O15 1.409, H16 1.090, S19 1.800
C13: H5 1.079, C7 1.393, C8 1.391
O15: C8 1.368, C12 1.409
C17: C3 1.394, C7 1.387, H18 1.079
S19: C2 1.802, C12 1.800

Aromatic bonds: C3:C6, C3:C17, C6:C8, C7:C13, C7:C17, C8:C13

SMILES: CSCOc1ccccc1

Atoms in the order of the SMILES: C2, S19, C12, O15, C8, C13, C7, C17, C3, C6


atom,x (Å),y (Å),z (Å)
H1,-1.522,0.094,-3.450
H2,-3.252,0.435,-3.414
H3,4.240,-0.050,2.681
H4,-4.645,0.584,-0.885
C5,-0.961,0.056,-0.479
O6,2.186,-2.158,1.295
C7,0.956,0.280,0.538
C8,4.089,-0.995,2.164
H9,-2.112,1.569,-2.655
H10,4.205,-1.819,2.859
H11,0.105,-1.760,0.145
C12,-3.672,0.648,-0.398
C13,2.728,-1.098,1.522
H14,2.661,0.959,1.413
H15,-3.339,1.684,-0.393
C16,0.031,-0.693,0.072
P17,-2.504,-0.448,-1.297
H18,4.846,-1.092,1.388
N19,2.169,0.111,1.186
N20,0.558,1.505,0.293
C21,-2.324,0.518,-2.849
H22,-3.782,0.300,0.627
O23,-0.663,1.370,-0.357

Bonds of each atom but hydrogen, with their lengths:
C5: C16 1.360, P17 1.818, O23 1.353
O6: C13 1.212
C7: C16 1.421, N19 1.386, N20 1.311
C8: H3 1.088, H10 1.084, C13 1.508, H18 1.088
C12: H4 1.090, H15 1.088, P17 1.837, H22 1.088
C13: O6 1.212, C8 1.508, N19 1.374
C16: C5 1.360, C7 1.421, H11 1.072
P17: C5 1.818, C12 1.837, C21 1.837
N19: C7 1.386, C13 1.374, H14 1.006
N20: C7 1.311, O23 1.390
C21: H1 1.088, H2 1.090, H9 1.090, P17 1.837
O23: C5 1.353, N20 1.390

Double bond: O6=C13
Aromatic bonds: C5:C16, C5:O23, C7:C16, C7:N20, N20:O23

SMILES: CC(=O)Nc1cc(P(C)C)on1

Atoms in the order of the SMILES: C8, C13, O6, N19, C7, C16, C5, P17, C12, C21, O23, N20


atom,x (Å),y (Å),z (Å)
H1,0.561,-0.165,2.869
H2,1.785,-0.256,-0.151
Cl3,0.585,-2.157,0.487
C4,-0.231,0.396,0.196
O5,-1.889,0.418,-1.485
C6,-0.579,0.222,-1.261
H7,-1.082,0.132,0.821
O8,0.213,-0.018,-2.132
S9,1.682,0.047,2.169
H10,-2.019,0.340,-2.439
C11,0.993,-0.414,0.575
H12,-0.018,1.455,0.351

Bonds of each atom but hydrogen, with their lengths:
Cl3: C11 1.792
C4: C6 1.508, H7 1.088, C11 1.516, H12 1.091
O5: C6 1.343, H10 0.966
C6: C4 1.508, O5 1.343, O8 1.201
O8: C6 1.201
S9: H1 1.339, C11 1.797
C11: H2 1.086, Cl3 1.792, C4 1.516, S9 1.797

Double bond: C6=O8

SMILES: O=C(O)C[C@@H](S)Cl

Atoms in the order of the SMILES: O8, C6, O5, C4, C11, S9, Cl3